Isomers, calculated (isolated molecules, 298.15 K)

**C6H12O2S2 (±1.9 kJ/mol)**

isomer: ΔH relative to the lowest isomer listed (kJ/mol)
CC(C)CSSCC(=O)O: 0
CS(=O)(=O)C1CCSCC1: 79
CS(=O)(=O)[C@H]1CCCSC1: 79
CS(=O)(=O)[C@H]1CCCCS1: 89
O[C@]1(S)CCCCSCO1: 110
CO[C@H](O[C@]1(C)CS1)SC: 203

**C9H17N2OP (±1 kJ/mol)**

C=C[C@H](N/C=C/P(C)C)NC(C)=O: 0
C=C[C@H](N/C=C\P(C)C)NC(C)=O: 2

**C5H5F3N4 (±2 kJ/mol)**

CNc1ncc(C(F)(F)F)nn1: 0
CNc1cnnc(C(F)(F)F)n1: 4
FC(F)(F)CNc1cncnn1: 8
NN(c1cnccn1)C(F)(F)F: 19

**C11H20BNO2S (±1.1 kJ/mol)**

OB(O)[C@]12CCCC[C@H]1CS[C@@H]1CCN[C@@H]12: 0
OB(O)[C@]12CCCC[C@H]1CS[C@@H]1CCN[C@H]12: 2
OB(O)[C@]12CCCC[C@H]1CS[C@H]1CCN[C@@H]12: 18
OB(O)[C@]12CCCC[C@H]1CS[C@H]1CCN[C@H]12: 21